## Calculated enthalpies of isomers of C12H12N2O4 (isolated molecules, 298.15 K, from a machine-learned potential, ±0.012 eV)

isomer: ΔH relative to the lowest isomer listed (eV)
CC(=O)C[C@H]1C(=O)N[C@H]1c1ccc([N+](=O)[O-])cc1: 0.000
CC(=O)C[C@H]1C(=O)N[C@@H]1c1ccc([N+](=O)[O-])cc1: 0.030